Bond lengths and angles, computed (isolated molecules, atoms numbered as in the SMILES, hydrogens last)

CP(C)c1cncs1

| bond | length (Å) |
| --- | --- |
| C1-P2 | 1.837 |
| P2-C3 | 1.837 |
| P2-C4 | 1.810 |
| C4:C5 | 1.370 |
| C5:N6 | 1.371 |
| N6:C7 | 1.302 |
| C7:S8 | 1.719 |
| S8:C4 | 1.726 |
| C1-H9 | 1.090 |
| C1-H10 | 1.089 |
| C1-H11 | 1.090 |
| C3-H12 | 1.089 |
| C3-H13 | 1.090 |
| C3-H14 | 1.090 |
| C5-H15 | 1.079 |
| C7-H16 | 1.079 |

| angle | value (degrees) |
| --- | --- |
| C1-P2-C3 | 99.2 |
| C1-P2-C4 | 100.4 |
| C3-P2-C4 | 100.4 |
| P2-C4-C5 | 125.3 |
| P2-C4-S8 | 126.6 |
| C5-C4-S8 | 108.1 |
| C4-C5-N6 | 117.0 |
| C5-N6-C7 | 109.7 |
| N6-C7-S8 | 115.4 |
| C7-S8-C4 | 89.8 |

C1N[C@H]2CC[C@H]3CCSCC[C@]32CO1

| bond | length (Å) |
| --- | --- |
| C1-N2 | 1.458 |
| N2-C3 | 1.450 |
| C3-C4 | 1.522 |
| C4-C5 | 1.551 |
| C5-C6 | 1.551 |
| C6-C7 | 1.526 |
| C7-C8 | 1.524 |
| C8-S9 | 1.808 |
| S9-C10 | 1.818 |
| C10-C11 | 1.519 |
| C11-C12 | 1.539 |
| C12-C13 | 1.519 |
| C13-O14 | 1.428 |
| O14-C1 | 1.405 |
| C12-C3 | 1.540 |
| C12-C6 | 1.539 |
| C1-H15 | 1.087 |
| C1-H16 | 1.104 |
| N2-H17 | 1.013 |
| C3-H18 | 1.105 |
| C4-H19 | 1.089 |
| C4-H20 | 1.090 |
| C5-H21 | 1.089 |
| C5-H22 | 1.091 |
| C6-H23 | 1.096 |
| C7-H24 | 1.095 |
| C7-H25 | 1.092 |
| C8-H26 | 1.090 |
| C8-H27 | 1.090 |
| C10-H28 | 1.089 |
| C10-H29 | 1.089 |
| C11-H30 | 1.090 |
| C11-H31 | 1.090 |
| C13-H32 | 1.099 |
| C13-H33 | 1.087 |

| angle | value (degrees) |
| --- | --- |
| N2-C1-O14 | 111.0 |
| C1-N2-C3 | 107.6 |
| N2-C3-C4 | 118.7 |
| N2-C3-C12 | 109.7 |
| C4-C3-C12 | 103.9 |
| C3-C4-C5 | 102.8 |
| C4-C5-C6 | 106.3 |
| C5-C6-C7 | 114.1 |
| C5-C6-C12 | 102.6 |
| C7-C6-C12 | 120.6 |
| C6-C7-C8 | 117.5 |
| C7-C8-S9 | 113.5 |
| C8-S9-C10 | 103.1 |
| S9-C10-C11 | 116.1 |

O=C(CBr)OC[N+](=O)[O-]

| bond | length (Å) |
| --- | --- |
| O1=C2 | 1.196 |
| C2-C3 | 1.498 |
| C3-Br4 | 1.938 |
| C2-O5 | 1.363 |
| O5-C6 | 1.386 |
| C6-N7 | 1.513 |
| N7=O8 | 1.218 |
| N7-O9 | 1.213 |
| C3-H10 | 1.084 |
| C3-H11 | 1.082 |
| C6-H12 | 1.083 |
| C6-H13 | 1.085 |

| angle | value (degrees) |
| --- | --- |
| O1-C2-C3 | 125.6 |
| O1-C2-O5 | 123.5 |
| C3-C2-O5 | 110.8 |
| C2-C3-Br4 | 109.2 |
| C2-O5-C6 | 114.6 |
| O5-C6-N7 | 110.8 |
| C6-N7-O8 | 114.3 |
| C6-N7-O9 | 118.8 |
| O8-N7-O9 | 126.9 |

C=CC/C=[O+]/[O-]

| bond | length (Å) |
| --- | --- |
| C1=C2 | 1.331 |
| C2-C3 | 1.505 |
| C3-C4 | 1.485 |
| C4=O5 | 1.264 |
| O5-O6 | 1.359 |
| C1-H7 | 1.080 |
| C1-H8 | 1.082 |
| C2-H9 | 1.083 |
| C3-H10 | 1.090 |
| C3-H11 | 1.092 |
| C4-H12 | 1.084 |

| angle | value (degrees) |
| --- | --- |
| C1-C2-C3 | 123.7 |
| C2-C3-C4 | 110.9 |
| C3-C4-O5 | 118.4 |
| C4-O5-O6 | 117.8 |

CBOC(F)(F)F

| bond | length (Å) |
| --- | --- |
| C1-B2 | 1.550 |
| B2-O3 | 1.379 |
| O3-C4 | 1.350 |
| C4-F5 | 1.330 |
| C4-F6 | 1.331 |
| C4-F7 | 1.321 |
| C1-H8 | 1.087 |
| C1-H9 | 1.093 |
| C1-H10 | 1.091 |
| B2-H11 | 1.189 |

| angle | value (degrees) |
| --- | --- |
| C1-B2-O3 | 117.8 |
| B2-O3-C4 | 120.8 |
| O3-C4-F5 | 111.8 |
| O3-C4-F6 | 111.9 |
| O3-C4-F7 | 108.8 |
| F5-C4-F6 | 107.7 |
| F5-C4-F7 | 108.3 |
| F6-C4-F7 | 108.3 |

C=C(C[C@H]1NNC[C@]1(CO)C(F)F)c1n[nH]c(N)n1

| bond | length (Å) |
| --- | --- |
| C1=C2 | 1.338 |
| C2-C3 | 1.512 |
| C3-C4 | 1.533 |
| C4-N5 | 1.478 |
| N5-N6 | 1.431 |
| N6-C7 | 1.460 |
| C7-C8 | 1.549 |
| C8-C9 | 1.533 |
| C9-O10 | 1.414 |
| C8-C11 | 1.513 |
| C11-F12 | 1.362 |
| C11-F13 | 1.364 |
| C2-C14 | 1.466 |
| C14:N15 | 1.324 |
| N15:N16 | 1.364 |
| N16:C17 | 1.345 |
| C17-N18 | 1.374 |
| C17:N19 | 1.313 |
| C8-C4 | 1.561 |
| N19:C14 | 1.369 |
| C1-H20 | 1.080 |
| C1-H21 | 1.081 |
| C3-H22 | 1.090 |
| C3-H23 | 1.087 |
| C4-H24 | 1.090 |
| N5-H25 | 1.013 |
| N6-H26 | 1.013 |
| C7-H27 | 1.091 |
| C7-H28 | 1.088 |
| C9-H29 | 1.090 |
| C9-H30 | 1.095 |
| O10-H31 | 0.968 |
| C11-H32 | 1.091 |
| N16-H33 | 1.003 |
| N18-H34 | 1.006 |
| N18-H35 | 1.007 |

| angle | value (degrees) |
| --- | --- |
| C1-C2-C3 | 122.9 |
| C1-C2-C14 | 118.9 |
| C3-C2-C14 | 118.2 |
| C2-C3-C4 | 115.8 |
| C3-C4-N5 | 108.0 |
| C3-C4-C8 | 117.2 |
| N5-C4-C8 | 105.4 |
| C4-N5-N6 | 107.4 |
| N5-N6-C7 | 105.6 |
| N6-C7-C8 | 106.4 |
| C7-C8-C9 | 109.6 |
| C7-C8-C11 | 109.5 |
| C7-C8-C4 | 102.8 |
| C9-C8-C11 | 107.4 |